## Bonds broken and formed (calculated, isolated molecules, 298.15 K, bond dissociation enthalpies in kJ/mol, from a machine-learned potential, ±3 kJ/mol)

Brc1cnn(C=Nc2c[nH]nn2)c1 + chlorine, ClCl → hydrogen chloride, Cl + Clc1[nH]nnc1N=Cn1cc(Br)cn1: ΔH -101.3 kJ/mol
  broken: H-C in Brc1cnn(C=Nc2c[nH]nn2)c1 512.3, Cl-Cl in chlorine, ClCl 242.0
  formed: H-Cl in hydrogen chloride, Cl 431.1, C-Cl in Clc1[nH]nnc1N=Cn1cc(Br)cn1 424.5